# Computed proton affinities of N=C(Cc1ccc(Cl)cc1)OCN (isolated molecules, 298.15 K, ±0.6 kcal/mol)

ion formed: atom; proton affinity (kcal/mol)
- NCOC(=[NH2+])Cc1ccc(Cl)cc1: N; 229.8
- N=C(Cc1ccc(Cl)cc1)OC[NH3+]: N; 221.1